## Geometry, calculated (isolated molecules, Å, at the energy minimum)

### N#CN(C(=O)N[C@@H]1C[C@@H]2CS[C@@H]21)[C@H]1CCOC1, C11H15N3O2S

32
C11H15N3O2S
H -2.147 0.267 -2.351
O -1.033 1.524 -3.514
C 1.087 -3.046 2.806
C -0.804 0.256 0.230
C -1.464 2.075 -1.311
H 0.093 -1.322 3.873
H 0.467 2.894 -3.651
H 2.876 -4.327 2.614
H -2.977 1.775 -2.812
S 2.349 -2.828 0.757
N -0.407 1.282 -0.657
H 3.260 -2.646 3.071
C 0.610 -2.924 1.328
C -2.018 1.333 -2.517
H -1.103 -1.655 1.770
H 0.017 -3.673 0.812
H 0.596 -3.747 3.476
H 1.160 -0.324 0.434
H -1.132 3.496 -4.137
N 0.210 -0.479 0.739
H -1.656 4.105 -1.954
C 0.711 -1.556 3.010
H 1.587 -0.909 3.008
C -0.594 2.879 -3.415
H -0.015 3.712 -1.455
C -0.893 3.330 -1.970
N 1.995 1.547 -1.281
O -1.981 0.108 0.486
C 0.872 1.425 -1.010
C 2.570 -3.287 2.527
C -0.026 -1.562 1.648
H -2.213 2.278 -0.553

Rotational constants (GHz): 1.045, 0.209, 0.194

### N#CN(C(=O)c1ccc(CCO)c(Cl)c1)c1ccnnc1, C14H11ClN4O2

32
C14H11ClN4O2
C -2.347 -2.767 -2.284
N 0.350 -2.885 1.550
H -0.905 -0.247 1.401
H 0.053 1.595 2.710
H 2.981 3.544 1.792
N -2.862 -4.974 -2.715
C 1.801 2.021 -0.136
C 1.273 0.991 -0.895
N -0.673 -2.105 -0.601
C -0.251 -0.893 -1.228
H -0.646 4.068 1.437
C 0.309 0.153 -0.338
N -3.056 -3.675 -2.943
C 1.921 3.395 1.999
Cl 3.008 3.029 -0.863
C 1.174 4.698 1.713
H -1.851 -6.404 -1.674
C -1.181 -4.444 -1.081
C 0.399 1.420 1.701
C -1.957 -5.338 -1.815
H -0.467 -4.793 -0.349
H 1.601 5.495 2.318
O -0.193 4.621 2.077
H 1.601 0.835 -1.913
O -0.368 -0.762 -2.418
C -0.138 0.374 0.963
C -1.381 -3.107 -1.331
C -0.110 -2.494 0.560
H -2.564 -1.741 -2.532
H 1.808 3.159 3.056
C 1.387 2.258 1.180
H 1.285 4.973 0.662

Rotational constants (GHz): 0.714, 0.120, 0.116

### N#CN(C(=O)c1ccccc1)c1ccsc1C#CF, C14H7FN2OS

26
C14H7FN2OS
H -3.158 -3.355 1.465
C 2.006 2.234 0.443
C -2.371 -2.959 0.840
C -0.344 -1.938 -0.779
C -1.863 -3.719 -0.210
H 0.450 -1.552 -1.401
N -0.859 0.753 -2.767
H -2.225 -1.096 1.913
C 2.756 1.141 0.933
C 1.172 4.465 -0.220
H -2.256 -4.707 -0.400
C -0.420 0.834 -1.696
C 3.380 0.204 1.346
C -0.846 -3.213 -1.012
C 0.312 3.471 -0.590
H -0.617 3.629 -1.115
S 2.545 3.859 0.599
C -0.314 0.159 0.622
H -0.444 -3.808 -1.818
C -1.860 -1.694 1.090
H 1.063 5.524 -0.378
N 0.105 0.979 -0.466
O -0.198 0.561 1.750
C -0.856 -1.177 0.270
F 4.048 -0.790 1.785
C 0.795 2.197 -0.205

Rotational constants (GHz): 0.572, 0.232, 0.191

### N#CN(C=O)N[C@@H]1CCN[C@H](Cl)CC[C@@H]1N, C9H16ClN5O

32
C9H16ClN5O
H 3.127 0.280 -0.023
O -1.790 -3.519 -0.417
C -0.874 0.384 -1.056
H -2.102 -0.880 -2.124
C -1.109 1.694 -0.298
H -2.061 -1.156 0.423
H -0.227 0.589 -1.908
H -1.378 2.451 -1.041
Cl 2.585 2.897 1.184
H 0.174 1.565 1.430
C 1.324 2.510 -0.134
H 2.480 1.920 -1.646
N 0.265 -2.600 3.561
N -2.197 -0.113 -1.470
C -0.209 -0.759 -0.278
H -0.146 -1.592 -0.991
H 1.110 -0.026 1.260
C -1.222 -3.552 0.642
C 2.190 0.212 -0.585
H -0.951 -4.465 1.186
N -1.124 -1.117 0.820
H 1.634 -1.496 0.512
N 1.765 1.531 -1.049
H -2.712 0.619 -1.942
H 1.256 3.450 -0.675
H -1.985 1.558 0.339
C -0.259 -2.491 2.532
N -0.846 -2.404 1.325
H 2.388 -0.376 -1.483
C 1.189 -0.521 0.297
H -0.309 3.176 1.022
C 0.013 2.229 0.588

Rotational constants (GHz): 0.727, 0.301, 0.250

### N#CN(CCCc1ccc(S(N)(=O)=O)cc1)c1cnc[nH]1, C13H15N5O2S

36
C13H15N5O2S
H 2.480 -1.742 1.634
H -0.833 -0.560 -3.382
C -0.733 -1.832 0.518
H 2.873 2.569 1.772
H 3.038 1.195 0.838
H -1.065 -3.378 -0.911
H -2.393 -2.050 -2.490
N -0.031 2.147 -0.427
N -1.879 3.055 -1.257
H -2.269 -0.445 1.110
H -0.753 4.039 0.255
C -0.396 0.029 2.024
N 2.588 -0.016 -1.231
C 1.445 0.001 -1.456
C -1.233 -0.737 1.231
C -1.644 1.849 -1.884
C 1.439 -1.476 1.519
H -0.757 0.911 2.534
C -0.565 -0.978 -2.409
H -2.433 -0.687 -1.394
H 0.971 -3.096 0.200
C -1.817 -1.523 -1.726
H 0.778 2.011 0.174
O 1.417 1.697 3.715
H -2.533 -2.786 -0.148
N 2.425 1.710 1.468
C -0.898 3.200 -0.403
H 0.160 -1.772 -2.579
O 3.241 0.078 3.250
H -2.299 1.470 -2.648
C 0.948 -0.326 2.122
S 2.085 0.801 2.829
C -1.567 -2.478 -0.552
N 0.131 0.063 -1.639
C -0.507 1.284 -1.375
C 0.587 -2.227 0.720

Rotational constants (GHz): 0.444, 0.266, 0.218

### N#CN(N)[C@@H]1COC[C@@H](CN)[C@]1(CCO)[N+](=O)[O-], C9H17N5O4

35
C9H17N5O4
H -0.044 -1.007 1.136
H 3.332 1.050 0.453
H 1.761 -1.706 0.401
C -0.626 -0.583 -1.493
C 2.247 1.099 0.504
C -2.357 1.084 1.801
H 1.914 0.625 -1.553
C 0.087 0.318 -0.473
H 3.908 -2.149 -0.879
O 0.031 2.073 -2.023
H -2.178 -0.220 -2.933
N -0.263 1.747 -0.883
O 1.871 0.656 1.797
C -2.073 -0.226 -1.848
H 4.001 -1.058 0.312
O -2.944 -1.212 -1.291
C 1.625 0.226 -0.580
N 3.590 -1.233 -0.595
N -2.294 -1.237 1.549
H 0.262 0.464 3.004
N -2.942 1.938 2.331
H -2.351 0.763 -1.478
H 1.954 2.147 0.368
H -0.620 -1.604 -1.112
C 2.131 -1.217 -0.504
H -0.028 -0.568 -2.403
C -0.314 0.036 0.982
H -3.821 -1.059 -1.646
H -2.988 -1.451 0.843
H 1.742 -1.771 -1.357
H 0.227 1.903 1.968
O -0.834 2.466 -0.080
H -2.732 -1.182 2.460
C 0.485 0.843 2.008
N -1.756 0.042 1.214

Rotational constants (GHz): 0.568, 0.371, 0.331